A relaxed molecule, calculated positions (Å). Atoms in the order of the SMILES, hydrogens last

# C=C(C)[C@@H](N)C[C@@H]1CO1

Double bond: C1=C2

atom x y z
C1 -0.496 -2.043 1.961
C2 -0.615 -1.457 0.768
C3 -1.760 -1.743 -0.159
C4 0.426 -0.473 0.294
N5 1.052 -0.984 -0.926
C6 -0.183 0.897 -0.008
C7 0.863 1.962 -0.147
C8 0.745 3.047 -1.118
O9 1.634 1.953 -1.360
H10 -1.229 -2.753 2.317
H11 0.342 -1.824 2.609
H12 -2.387 -2.542 0.234
H13 -2.382 -0.857 -0.292
H14 -1.386 -2.025 -1.141
H15 1.146 -0.340 1.114
H16 1.633 -0.274 -1.353
H17 1.637 -1.781 -0.711
H18 -0.855 1.178 0.807
H19 -0.766 0.839 -0.929
H20 1.469 2.145 0.736
H21 1.234 3.994 -0.929
H22 -0.122 3.077 -1.765